Conformers, calculated (isolated molecules, atoms numbered as in the SMILES, hydrogens last, ±0.4 kJ/mol)

**C#Cc1cc(C(=O)O)no1**

conformer: shape, ΔE (kJ/mol)
1: C4-C5-C6-O7 0°; C5-C6-O8-H13 0°; hydrogen bond O8-H···N9 2.14 Å, 0.0
2: C4-C5-C6-O7 0°; C5-C6-O8-H13 180°, 0.9
3: C4-C5-C6-O7 -180°; C5-C6-O8-H13 180°, 5.9

**C#Cc1cc(C(C)=O)no1**

1: C4-C5-C6-C7 -180°, 0.0
2: C4-C5-C6-C7 0°, 20.9

**C#Cc1cc(C2CC2)no1**

1: C4-C5-C6-C7 -35°, 0.0
2: C4-C5-C6-C7 157°, 0.8

**C#Cc1cc(Cc2ccccc2)on1**

1: C4-C5-C6-C7 0°; C5-C6-C7-C8 -91°, 0.0
2: C4-C5-C6-C7 -95°; C5-C6-C7-C8 -64°, 3.4
3: C4-C5-C6-C7 109°; C5-C6-C7-C8 90°, 3.7